Computed bond lengths and angles (gas phase, atoms numbered as in the SMILES, hydrogens last):

**CN(C)[C@H]1C=C[C@H](CCO)C=C1**

| bond | length (Å) |
| --- | --- |
| C1-N2 | 1.453 |
| N2-C3 | 1.451 |
| N2-C4 | 1.472 |
| C4-C5 | 1.499 |
| C5=C6 | 1.333 |
| C6-C7 | 1.499 |
| C7-C8 | 1.541 |
| C8-C9 | 1.520 |
| C9-O10 | 1.419 |
| C7-C11 | 1.500 |
| C11=C12 | 1.336 |
| C12-C4 | 1.506 |

| angle | value (degrees) |
| --- | --- |
| C1-N2-C3 | 110.7 |
| C1-N2-C4 | 112.9 |
| C3-N2-C4 | 112.5 |
| N2-C4-C5 | 109.3 |
| N2-C4-C12 | 113.9 |
| C5-C4-C12 | 111.7 |
| C4-C5-C6 | 124.1 |
| C5-C6-C7 | 124.3 |
| C6-C7-C8 | 111.3 |
| C6-C7-C11 | 111.8 |
| C8-C7-C11 | 112.4 |
| C7-C8-C9 | 114.8 |
| C8-C9-O10 | 113.4 |
| C7-C11-C12 | 124.1 |

**O=C(NC1C[C@@H]2CCCC[C@H]2C1)[C@@H]1CCCSC1**

| bond | length (Å) |
| --- | --- |
| O1=C2 | 1.222 |
| C2-N3 | 1.355 |
| N3-C4 | 1.453 |
| C4-C5 | 1.550 |
| C5-C6 | 1.523 |
| C6-C7 | 1.517 |
| C7-C8 | 1.530 |
| C8-C9 | 1.529 |
| C9-C10 | 1.530 |
| C10-C11 | 1.517 |
| C11-C12 | 1.525 |
| C2-C13 | 1.518 |
| C13-C14 | 1.530 |
| C14-C15 | 1.525 |
| C15-C16 | 1.521 |
| C16-S17 | 1.806 |
| S17-C18 | 1.804 |
| C12-C4 | 1.546 |
| C18-C13 | 1.529 |
| C11-C6 | 1.527 |

| angle | value (degrees) |
| --- | --- |
| O1-C2-N3 | 122.2 |
| O1-C2-C13 | 121.8 |
| N3-C2-C13 | 116.0 |
| C2-N3-C4 | 121.5 |
| N3-C4-C5 | 112.9 |
| N3-C4-C12 | 110.5 |
| C5-C4-C12 | 105.6 |
| C4-C5-C6 | 104.3 |
| C5-C6-C7 | 118.6 |
| C5-C6-C11 | 102.1 |
| C7-C6-C11 | 111.5 |
| C6-C7-C8 | 109.5 |
| C7-C8-C9 | 112.0 |
| C8-C9-C10 | 112.1 |

**O=C(N[C@H]1C[C@H]2CCCC[C@H]2C1)[C@@H]1CCCSC1**

| bond | length (Å) |
| --- | --- |
| O1=C2 | 1.222 |
| C2-N3 | 1.354 |
| N3-C4 | 1.453 |
| C4-C5 | 1.540 |
| C5-C6 | 1.533 |
| C6-C7 | 1.526 |
| C7-C8 | 1.526 |
| C8-C9 | 1.525 |
| C9-C10 | 1.524 |
| C10-C11 | 1.529 |
| C11-C12 | 1.528 |
| C2-C13 | 1.518 |
| C13-C14 | 1.531 |
| C14-C15 | 1.524 |
| C15-C16 | 1.521 |
| C16-S17 | 1.806 |
| S17-C18 | 1.804 |
| C12-C4 | 1.549 |
| C18-C13 | 1.527 |
| C11-C6 | 1.536 |

| angle | value (degrees) |
| --- | --- |
| O1-C2-N3 | 122.3 |
| O1-C2-C13 | 122.0 |
| N3-C2-C13 | 115.7 |
| C2-N3-C4 | 121.7 |
| N3-C4-C5 | 110.7 |
| N3-C4-C12 | 113.5 |
| C5-C4-C12 | 105.7 |
| C4-C5-C6 | 105.5 |
| C5-C6-C7 | 115.3 |
| C5-C6-C11 | 103.2 |
| C7-C6-C11 | 114.1 |
| C6-C7-C8 | 112.8 |
| C7-C8-C9 | 110.9 |
| C8-C9-C10 | 110.5 |

**CC(=O)O[C@@H]1C[C@H](C(C)=O)OC1=O**

| bond | length (Å) |
| --- | --- |
| C1-C2 | 1.494 |
| C2=O3 | 1.206 |
| C2-O4 | 1.346 |
| O4-C5 | 1.428 |
| C5-C6 | 1.522 |
| C6-C7 | 1.535 |
| C7-C8 | 1.529 |
| C8-C9 | 1.497 |
| C8=O10 | 1.209 |
| C7-O11 | 1.435 |
| O11-C12 | 1.349 |
| C12=O13 | 1.193 |
| C12-C5 | 1.531 |

| angle | value (degrees) |
| --- | --- |
| C1-C2-O3 | 126.0 |
| C1-C2-O4 | 111.7 |
| O3-C2-O4 | 122.3 |
| C2-O4-C5 | 115.0 |
| O4-C5-C6 | 115.9 |
| O4-C5-C12 | 111.7 |
| C6-C5-C12 | 105.1 |
| C5-C6-C7 | 104.3 |
| C6-C7-C8 | 113.3 |
| C6-C7-O11 | 107.5 |
| C8-C7-O11 | 111.4 |
| C7-C8-C9 | 118.1 |
| C7-C8-O10 | 118.0 |
| C9-C8-O10 | 123.8 |

**C=CCC(=O)O[C@@H](C)CCOC**

| bond | length (Å) |
| --- | --- |
| C1=C2 | 1.331 |
| C2-C3 | 1.494 |
| C3-C4 | 1.510 |
| C4=O5 | 1.204 |
| C4-O6 | 1.342 |
| O6-C7 | 1.450 |
| C7-C8 | 1.513 |
| C7-C9 | 1.515 |
| C9-C10 | 1.512 |
| C10-O11 | 1.411 |
| O11-C12 | 1.408 |

| angle | value (degrees) |
| --- | --- |
| C1-C2-C3 | 123.6 |
| C2-C3-C4 | 112.6 |
| C3-C4-O5 | 125.1 |
| C3-C4-O6 | 110.5 |
| O5-C4-O6 | 124.4 |
| C4-O6-C7 | 116.3 |
| O6-C7-C8 | 109.5 |
| O6-C7-C9 | 105.8 |
| C8-C7-C9 | 112.7 |
| C7-C9-C10 | 113.2 |
| C9-C10-O11 | 108.4 |
| C10-O11-C12 | 111.5 |

**Clc1nncn1/C=C/c1cnc2c(c1)CCC2**

| bond | length (Å) |
| --- | --- |
| Cl1-C2 | 1.696 |
| C2:N3 | 1.299 |
| N3:N4 | 1.387 |
| N4:C5 | 1.303 |
| C5:N6 | 1.370 |
| N6-C7 | 1.406 |
| C7=C8 | 1.336 |
| C8-C9 | 1.462 |
| C9:C10 | 1.397 |
| C10:N11 | 1.338 |
| N11:C12 | 1.327 |
| C12:C13 | 1.400 |
| C13:C14 | 1.379 |
| C13-C15 | 1.504 |
| C15-C16 | 1.543 |
| C16-C17 | 1.538 |
| N6:C2 | 1.369 |
| C14:C9 | 1.402 |
| C17-C12 | 1.503 |

| angle | value (degrees) |
| --- | --- |
| Cl1-C2-N3 | 125.6 |
| Cl1-C2-N6 | 122.1 |
| N3-C2-N6 | 112.3 |
| C2-N3-N4 | 106.2 |
| N3-N4-C5 | 107.5 |
| N4-C5-N6 | 111.2 |
| C5-N6-C7 | 129.9 |
| C5-N6-C2 | 102.8 |
| C7-N6-C2 | 127.3 |
| N6-C7-C8 | 123.4 |
| C7-C8-C9 | 124.3 |
| C8-C9-C10 | 118.6 |
| C8-C9-C14 | 123.6 |
| C10-C9-C14 | 117.9 |